Conformers, computed (isolated molecules, atoms numbered as in the SMILES, hydrogens last, machine-learned potential, ±0.4 kJ/mol)

**CC(=O)OCC(=O)OC(=O)Cc1ccc(C)cc1**

conformer: shape | relative energy (kJ/mol)
- 1: C1-C2-O4-C5 175°; C2-O4-C5-C6 67°; O4-C5-C6-O7 -156°; C5-C6-O8-C9 55°; C6-O8-C9-O10 7° | 0.0
- 2: C1-C2-O4-C5 -172°; C2-O4-C5-C6 77°; O4-C5-C6-O7 -2°; C5-C6-O8-C9 180°; C6-O8-C9-O10 73° | 8.5
- 3: C1-C2-O4-C5 -175°; C2-O4-C5-C6 73°; O4-C5-C6-O7 6°; C5-C6-O8-C9 -148°; C6-O8-C9-O10 21° | 12.0
- 4: C1-C2-O4-C5 179°; C2-O4-C5-C6 69°; O4-C5-C6-O7 -158°; C5-C6-O8-C9 55°; C6-O8-C9-O10 13° | 13.7

**CC(C)(C)CC(=O)OC(=O)CC(=O)O**

- 1: C1-C2-C5-C6 177°; C2-C5-C6-O7 82°; C5-C6-O8-C9 -165°; C6-O8-C9-O10 -158°; O8-C9-C11-C12 45° | 0.0
- 2: C1-C2-C5-C6 -175°; C2-C5-C6-O7 -16°; C5-C6-O8-C9 50°; C6-O8-C9-O10 18°; O8-C9-C11-C12 77° | 1.9
- 3: C1-C2-C5-C6 -173°; C2-C5-C6-O7 -28°; C5-C6-O8-C9 44°; C6-O8-C9-O10 19°; O8-C9-C11-C12 76° | 1.9
- 4: C1-C2-C5-C6 56°; C2-C5-C6-O7 87°; C5-C6-O8-C9 141°; C6-O8-C9-O10 -17°; O8-C9-C11-C12 72° | 2.9
- 5: C1-C2-C5-C6 -178°; C2-C5-C6-O7 -87°; C5-C6-O8-C9 -175°; C6-O8-C9-O10 179°; O8-C9-C11-C12 68° | 4.7

**CC(C)(C)CC(=O)OC(=O)CC(N)=O**

- 1: C1-C2-C5-C6 -58°; C2-C5-C6-O7 -86°; C5-C6-O8-C9 -147°; C6-O8-C9-O10 28°; O8-C9-C11-C12 -157°; hydrogen bond N13-H···O10 2.00 Å | 0.0
- 2: C1-C2-C5-C6 178°; C2-C5-C6-O7 3°; C5-C6-O8-C9 153°; C6-O8-C9-O10 161°; O8-C9-C11-C12 -39° | 3.2
- 3: C1-C2-C5-C6 -179°; C2-C5-C6-O7 -5°; C5-C6-O8-C9 157°; C6-O8-C9-O10 148°; O8-C9-C11-C12 -54° | 3.7
- 4: C1-C2-C5-C6 54°; C2-C5-C6-O7 77°; C5-C6-O8-C9 177°; C6-O8-C9-O10 106°; O8-C9-C11-C12 -173°; hydrogen bond N13-H···O10 2.01 Å | 3.9